# Computed bonds broken and formed (isolated molecules, 298.15 K, bond dissociation enthalpies in kJ/mol, from a machine-learned potential, ±1.9 kJ/mol)

O=[N+]([O-])CCF + bromine, BrBr -> O=[N+]([O-])C(Br)CF + hydrogen bromide, Br
Broken: C-H in O=[N+]([O-])CCF 419.9, Br-Br in bromine, BrBr 192.5
Formed: C-Br in O=[N+]([O-])C(Br)CF 271.7, H-Br in hydrogen bromide, Br 364.7
ΔH = 612.4 - 636.4 = -24.0 kJ/mol